# Geometry and vibrations, computed (gas phase, Å, at the energy minimum)

## CS(=O)(=O)COS(C)(=O)=O, C3H8O5S2

Frequencies (harmonic, cm-1): 29, 64, 105, 168, 195, 204, 224, 277, 316, 319, 336, 360, 453, 491, 522, 529, 542, 705, 725, 790, 811, 946, 973, 993, 1003, 1006, 1085, 1183, 1215, 1258, 1336, 1357, 1373, 1389, 1430, 1457, 1464, 1465, 1466, 1473, 3064, 3072, 3079, 3153, 3172, 3179, 3179, 3194
Zero-point energy: 81.7 kcal/mol
Entropy at 298.15 K (vibrations below 60 cm^-1 counted as 60): 437.0 J/(mol K)
Rotational constants (GHz): 2.242, 0.593, 0.590

18
CS(=O)(=O)COS(C)(=O)=O
S -1.2691 1.0581 0.5751
H 0.7280 2.2207 0.1491
O 0.1521 -2.7903 0.1590
H 1.2095 -0.5256 -2.2826
H -0.0168 -0.0141 2.2770
H 0.6927 -2.2079 -2.5915
O -2.3694 1.2403 1.4709
C -0.2952 -0.2785 1.2596
C -0.1902 2.4472 0.6836
C 0.5636 -1.3348 -1.9573
H -0.9388 -1.1577 1.2560
H -0.4734 -1.0176 -1.9198
H -0.7172 3.2700 0.2066
H -0.0020 2.6700 1.7299
S 1.0679 -1.8272 -0.3517
O 2.4657 -2.0559 -0.3509
O -1.4915 0.7736 -0.8126
O 0.8841 -0.4705 0.4995

## CS(=O)(=O)OCC#N, C3H5NO3S

Frequencies (harmonic, cm-1): 37, 54, 118, 199, 221, 309, 316, 344, 470, 473, 543, 558, 793, 835, 959, 990, 998, 1032, 1065, 1219, 1274, 1370, 1409, 1410, 1464, 1466, 1509, 2313, 3069, 3076, 3124, 3181, 3195
Zero-point energy: 56.3 kcal/mol
Entropy at 298.15 K (vibrations below 60 cm^-1 counted as 60): 389.3 J/(mol K)
Rotational constants (GHz): 4.192, 0.977, 0.945

13
CS(=O)(=O)OCC#N
H 0.7805 2.0257 -0.2116
O 1.2221 0.1182 1.6197
C -0.0832 1.5457 -0.6701
H -0.9985 1.9175 -0.2109
H 1.0327 -2.2734 0.1691
N -0.1164 2.0627 -3.2332
C 0.1137 -2.0669 0.7073
O -1.2339 -0.0141 1.6042
C -0.1005 1.8194 -2.1045
H 0.1226 -2.5446 1.6835
H -0.7616 -2.3662 0.1406
O 0.0031 0.1232 -0.5115
S 0.0194 -0.3472 1.0175

## CS(=O)(=O)OCC(F)(F)F, C3H5F3O3S

Frequencies (harmonic, cm-1): 30, 60, 86, 188, 211, 252, 304, 310, 354, 379, 495, 522, 535, 541, 576, 657, 743, 819, 853, 982, 996, 1000, 1100, 1204, 1214, 1224, 1321, 1338, 1370, 1427, 1445, 1467, 1470, 1494, 3076, 3103, 3169, 3179, 3198
Zero-point energy: 61.0 kcal/mol
Entropy at 298.15 K (vibrations below 60 cm^-1 counted as 60): 416.6 J/(mol K)
Rotational constants (GHz): 2.486, 0.685, 0.676

15
CS(=O)(=O)OCC(F)(F)F
C 0.4016 1.0738 0.9776
H -1.2182 -1.4766 -2.3766
H 0.7707 1.7142 0.1807
H 0.1625 1.6602 1.8600
H 0.1901 -1.5134 -1.2741
F 1.8399 -0.6604 0.2833
O -0.3257 1.1929 -1.6923
S -1.2056 0.3454 -0.9596
F 2.5506 0.7148 1.7896
C -0.8759 -1.3324 -1.3554
C 1.4724 0.0713 1.3415
F 1.0684 -0.7724 2.2881
O -2.6076 0.5475 -0.9762
O -0.7826 0.3935 0.5852
H -1.4407 -1.9585 -0.6719

## CS(=O)(=O)OCC1CC1, C5H10O3S

Frequencies (harmonic, cm-1): 52, 62, 92, 207, 214, 242, 286, 323, 368, 462, 471, 521, 580, 738, 777, 819, 825, 859, 922, 956, 979, 990, 1018, 1042, 1063, 1092, 1136, 1201, 1207, 1214, 1228, 1310, 1366, 1379, 1398, 1443, 1466, 1468, 1478, 1503, 1522, 3073, 3075, 3135, 3147, 3157, 3180, 3181, 3190, 3236, 3252
Zero-point energy: 97.1 kcal/mol
Entropy at 298.15 K (vibrations below 60 cm^-1 counted as 60): 406.3 J/(mol K)
Rotational constants (GHz): 3.176, 0.927, 0.869

19
CS(=O)(=O)OCC1CC1
H 0.6512 -2.6860 -2.4956
S -0.6518 1.2946 0.8249
O -1.3752 0.2529 1.4825
C -0.2836 2.5759 1.9664
H 0.3970 3.2742 1.4898
H -1.2280 3.0619 2.1954
H 0.4602 -1.2072 0.9149
H -1.1676 -0.9309 -2.4485
O 0.8290 0.8046 0.5678
C 0.3192 -2.3141 -1.5392
H 1.1848 -0.3134 -1.9387
C 1.0319 -0.5940 0.2188
H -1.4619 -1.2962 -0.6886
C 0.6533 -0.8876 -1.1932
H 2.0947 -0.7380 0.3940
H 0.1547 2.1392 2.8573
H 0.3376 -3.0392 -0.7384
O -1.1838 1.8764 -0.3596
C -0.7617 -1.2731 -1.5100

## CS(=O)(=O)OCCC#N, C4H7NO3S

Frequencies (harmonic, cm-1): 30, 42, 109, 164, 201, 238, 285, 322, 363, 377, 493, 515, 555, 586, 728, 815, 840, 910, 988, 992, 1024, 1062, 1100, 1212, 1260, 1305, 1370, 1377, 1396, 1417, 1463, 1466, 1474, 1514, 2304, 3074, 3075, 3084, 3131, 3154, 3181, 3193
Zero-point energy: 74.6 kcal/mol
Entropy at 298.15 K (vibrations below 60 cm^-1 counted as 60): 408.9 J/(mol K)
Rotational constants (GHz): 2.883, 0.867, 0.800

16
CS(=O)(=O)OCCC#N
H -0.7737 -2.5648 -1.4401
H -0.2251 -2.0958 0.9658
O 1.0385 0.9641 -1.2610
S 1.1675 0.8824 0.1583
O 2.4314 0.5392 0.7161
N -3.2945 -0.9974 -0.3987
H -0.4858 -0.8642 -1.8229
C -2.2044 -1.2410 -0.6947
C 0.5489 2.3361 0.9123
H -0.4442 2.5355 0.5237
H 1.2386 3.1314 0.6430
C 0.1010 -1.4453 0.1603
O 0.0634 -0.1155 0.7148
H 1.1215 -1.7038 -0.1178
H 0.5357 2.1884 1.9872
C -0.8187 -1.5494 -1.0462

## CS(=O)(=O)OCCCO, C4H10O4S

Frequencies (harmonic, cm-1): 43, 76, 138, 174, 207, 222, 285, 323, 338, 395, 462, 498, 532, 533, 552, 744, 788, 832, 881, 977, 987, 993, 1008, 1066, 1106, 1136, 1205, 1218, 1269, 1325, 1367, 1393, 1407, 1413, 1428, 1432, 1466, 1469, 1471, 1510, 1517, 3041, 3045, 3068, 3079, 3097, 3104, 3140, 3172, 3184, 3795
Zero-point energy: 97.1 kcal/mol
Entropy at 298.15 K (vibrations below 60 cm^-1 counted as 60): 409.7 J/(mol K)
Rotational constants (GHz): 2.542, 0.954, 0.874

19
CS(=O)(=O)OCCCO
S 0.9190 -0.1045 -1.4182
C 2.2280 -1.2657 -1.2518
H -1.5284 1.5538 -0.3541
H -1.7625 -0.1001 2.1996
H -2.5112 -0.4935 0.6494
O -0.5127 2.1177 1.3604
O 0.5549 -0.0038 -2.7836
H -0.4381 -1.8149 1.0675
H 1.9364 -2.1840 -1.7513
C -1.6458 -0.0205 1.1170
H 2.4201 -1.4325 -0.1954
C -0.3960 -0.7789 0.7411
H 3.1020 -0.8286 -1.7267
H -2.5066 1.9391 1.0569
H 0.2505 2.0314 0.7810
O 1.2730 1.0641 -0.6719
O -0.2793 -0.8317 -0.7102
H 0.4863 -0.2977 1.1587
C -1.5897 1.4503 0.7316